Effects of one substituent (calculated, gas phase, 298.15 K, ±0.5 kcal/mol)

Bond dissociation enthalpy:

substituent,molecule,product,bond dissociation enthalpy (kcal/mol)
tert-butyl,CCN1CCN(C(C)(C)C)CC1,CCN1C[CH]N(C(C)(C)C)CC1 + [H],92.1
hydroxymethyl,CCN1CCN(CO)CC1,CCN1C[CH]N(CO)CC1 + [H],93.4
cyclopropyl,CCN1CCN(C2CC2)CC1,CCN1C[CH]N(C2CC2)CC1 + [H],93.6
phenyl,CCN1CCN(c2ccccc2)CC1,CCN1C[CH]N(c2ccccc2)CC1 + [H],94.4
acetamido,CCN1CCN(NC(C)=O)CC1,CCN1C[CH]N(NC(C)=O)CC1 + [H],95.0
cyano,CCN1CCN(C#N)CC1,CCN1C[CH]N(C#N)CC1 + [H],95.8
trifluoromethyl,CCN1CCN(C(F)(F)F)CC1,CCN1C[CH]N(C(F)(F)F)CC1 + [H],96.4
hydroxy,CCN1CCN(O)CC1,CCN1C[CH]N(O)CC1 + [H],96.4

substituent,molecule,product,bond dissociation enthalpy (kcal/mol)
trifluoromethyl,CSC(CO)CC(F)(F)F,CSC(C[O])CC(F)(F)F + [H],105.5
propynyl,CC#CCC(CO)SC,CC#CCC(C[O])SC + [H],105.8
cyclobutyl,CSC(CO)CC1CCC1,CSC(C[O])CC1CCC1 + [H],106.0
H,CSC(C)CO,CSC(C)C[O] + [H],106.3
chloromethyl,CSC(CO)CCCl,CSC(C[O])CCCl + [H],106.4
ethyl,CCCC(CO)SC,CCCC(C[O])SC + [H],106.7

Proton affinity:

substituent,molecule,product,proton affinity (kcal/mol)
trifluoromethyl,O=C(O)CSC(=O)CC(F)(F)F,O=C(O)C[SH+]C(=O)CC(F)(F)F,181.8
cyanomethyl,N#CCCC(=O)SCC(=O)O,N#CCCC(=O)[SH+]CC(=O)O,183.3
H,CC(=O)SCC(=O)O,CC(=O)[SH+]CC(=O)O,188.0
4-pyridyl,O=C(O)CSC(=O)Cc1ccncc1,O=C(O)C[SH+]C(=O)Cc1ccncc1,189.7
acetoxy,CC(=O)OCC(=O)SCC(=O)O,CC(=O)OCC(=O)[SH+]CC(=O)O,190.6
methoxy,COCC(=O)SCC(=O)O,COCC(=O)[SH+]CC(=O)O,190.9
tert-butyl,CC(C)(C)CC(=O)SCC(=O)O,CC(C)(C)CC(=O)[SH+]CC(=O)O,192.5
4-fluorophenyl,O=C(O)CSC(=O)Cc1ccc(F)cc1,O=C(O)C[SH+]C(=O)Cc1ccc(F)cc1,192.9